# Computed bond dissociation enthalpies (isolated molecules, 298.15 K, ±0.5 kcal/mol)

## C=CCN=CC=CC(C)C

{"bond": "C-C", "radicals_formed": "vinyl radical, [CH]=C + [CH2]N=CC=CC(C)C", "bond_dissociation_enthalpy_kcal_per_mol": 83.0}
{"bond": "C-N", "radicals_formed": "allyl radical, [CH2]C=C + CC(C)C=CC=[N]", "bond_dissociation_enthalpy_kcal_per_mol": 61.2}
{"bond": "C-C", "radicals_formed": "[CH]=NCC=C + [CH]=CC(C)C", "bond_dissociation_enthalpy_kcal_per_mol": 105.1}
{"bond": "C-C", "radicals_formed": "[CH]=CC=NCC=C + isopropyl radical, C[CH]C", "bond_dissociation_enthalpy_kcal_per_mol": 100.4}
{"bond": "C-C", "radicals_formed": "C=CCN=CC=C[CH]C + methyl radical, [CH3]", "bond_dissociation_enthalpy_kcal_per_mol": 70.7}
{"bond": "C-H", "radicals_formed": "[CH]=CCN=CC=CC(C)C + hydrogen atom, [H]", "bond_dissociation_enthalpy_kcal_per_mol": 110.9}
{"bond": "C-H", "radicals_formed": "C=[C]CN=CC=CC(C)C + hydrogen atom, [H]", "bond_dissociation_enthalpy_kcal_per_mol": 108.4}
{"bond": "C-H", "radicals_formed": "C=C[CH]N=CC=CC(C)C + hydrogen atom, [H]", "bond_dissociation_enthalpy_kcal_per_mol": 74.0}
{"bond": "C-H", "radicals_formed": "C=CCN=[C]C=CC(C)C + hydrogen atom, [H]", "bond_dissociation_enthalpy_kcal_per_mol": 98.0}
{"bond": "C-H", "radicals_formed": "C=CCN=C[C]=CC(C)C + hydrogen atom, [H]", "bond_dissociation_enthalpy_kcal_per_mol": 111.7}
{"bond": "C-H", "radicals_formed": "C=CCN=CC=[C]C(C)C + hydrogen atom, [H]", "bond_dissociation_enthalpy_kcal_per_mol": 108.6}
{"bond": "C-H", "radicals_formed": "C=CCN=CC=C[C](C)C + hydrogen atom, [H]", "bond_dissociation_enthalpy_kcal_per_mol": 78.5}
{"bond": "C-H", "radicals_formed": "[CH2]C(C)C=CC=NCC=C + hydrogen atom, [H]", "bond_dissociation_enthalpy_kcal_per_mol": 102.7}

## O=CCSC(=O)CO

{"bond": "C-C", "radicals_formed": "formyl radical, [CH]=O + [CH2]SC(=O)CO", "bond_dissociation_enthalpy_kcal_per_mol": 76.5}
{"bond": "C-S", "radicals_formed": "[CH2]C=O + O=C([S])CO", "bond_dissociation_enthalpy_kcal_per_mol": 69.6}
{"bond": "C-S", "radicals_formed": "O=CC[S] + O=[C]CO", "bond_dissociation_enthalpy_kcal_per_mol": 76.3}
{"bond": "C-C", "radicals_formed": "O=[C]SCC=O + [CH2]O", "bond_dissociation_enthalpy_kcal_per_mol": 80.3}
{"bond": "C-O", "radicals_formed": "[CH2]C(=O)SCC=O + hydroxyl radical, [OH]", "bond_dissociation_enthalpy_kcal_per_mol": 88.7}
{"bond": "C-H", "radicals_formed": "O=[C]CSC(=O)CO + hydrogen atom, [H]", "bond_dissociation_enthalpy_kcal_per_mol": 89.0}
{"bond": "C-H", "radicals_formed": "O=C[CH]SC(=O)CO + hydrogen atom, [H]", "bond_dissociation_enthalpy_kcal_per_mol": 86.1}
{"bond": "C-H", "radicals_formed": "O=CCSC(=O)[CH]O + hydrogen atom, [H]", "bond_dissociation_enthalpy_kcal_per_mol": 81.7}
{"bond": "O-H", "radicals_formed": "[O]CC(=O)SCC=O + hydrogen atom, [H]", "bond_dissociation_enthalpy_kcal_per_mol": 108.2}

## Nc1cccc(C=CCc2ccccc2)c1

{"bond": "C-N", "radicals_formed": "amino radical, [NH2] + [c]1cccc(C=CCc2ccccc2)c1", "bond_dissociation_enthalpy_kcal_per_mol": 103.9}
{"bond": "C-C", "radicals_formed": "Nc1c[c]ccc1 + [CH]=CCc1ccccc1", "bond_dissociation_enthalpy_kcal_per_mol": 116.9}
{"bond": "C-C", "radicals_formed": "[CH]=Cc1cccc(N)c1 + benzyl radical, [CH2]c1ccccc1", "bond_dissociation_enthalpy_kcal_per_mol": 88.9}
{"bond": "C-C", "radicals_formed": "[CH2]C=Cc1cccc(N)c1 + phenyl radical, [c]1ccccc1", "bond_dissociation_enthalpy_kcal_per_mol": 83.8}
{"bond": "N-H", "radicals_formed": "[NH]c1cccc(C=CCc2ccccc2)c1 + hydrogen atom, [H]", "bond_dissociation_enthalpy_kcal_per_mol": 90.7}
{"bond": "C-H", "radicals_formed": "Nc1[c]ccc(C=CCc2ccccc2)c1 + hydrogen atom, [H]", "bond_dissociation_enthalpy_kcal_per_mol": 113.5}
{"bond": "C-H", "radicals_formed": "Nc1c[c]cc(C=CCc2ccccc2)c1 + hydrogen atom, [H]", "bond_dissociation_enthalpy_kcal_per_mol": 112.3}
{"bond": "C-H", "radicals_formed": "Nc1cc[c]c(C=CCc2ccccc2)c1 + hydrogen atom, [H]", "bond_dissociation_enthalpy_kcal_per_mol": 112.9}
{"bond": "C-H", "radicals_formed": "Nc1cccc([C]=CCc2ccccc2)c1 + hydrogen atom, [H]", "bond_dissociation_enthalpy_kcal_per_mol": 104.1}
{"bond": "C-H", "radicals_formed": "Nc1cccc(C=[C]Cc2ccccc2)c1 + hydrogen atom, [H]", "bond_dissociation_enthalpy_kcal_per_mol": 107.9}
{"bond": "C-H", "radicals_formed": "Nc1cccc(C=C[CH]c2ccccc2)c1 + hydrogen atom, [H]", "bond_dissociation_enthalpy_kcal_per_mol": 78.0}
{"bond": "C-H", "radicals_formed": "Nc1cccc(C=CCc2[c]cccc2)c1 + hydrogen atom, [H]", "bond_dissociation_enthalpy_kcal_per_mol": 112.7}
{"bond": "C-H", "radicals_formed": "Nc1cccc(C=CCc2c[c]ccc2)c1 + hydrogen atom, [H]", "bond_dissociation_enthalpy_kcal_per_mol": 112.4}
{"bond": "C-H", "radicals_formed": "Nc1cccc(C=CCc2cc[c]cc2)c1 + hydrogen atom, [H]", "bond_dissociation_enthalpy_kcal_per_mol": 112.8}
{"bond": "C-H", "radicals_formed": "Nc1[c]c(C=CCc2ccccc2)ccc1 + hydrogen atom, [H]", "bond_dissociation_enthalpy_kcal_per_mol": 112.7}